Conformers (calculated, gas phase, atoms numbered as in the SMILES, hydrogens last, machine-learned potential, ±0.4 kJ/mol)

COc1cc(OC(F)(F)F)ccn1

conformer: shape | ΔE (kJ/mol)
1: C1-O2-C3-C4 -180°; C4-C5-O6-C7 1°; C5-O6-C7-F8 61° | 0.0
2: C1-O2-C3-C4 -180°; C4-C5-O6-C7 -180°; C5-O6-C7-F8 61° | 1.0

COc1cc(OC)c2nncnc2c1B(O)O

1: C1-O2-C3-C4 1°; C4-C5-O6-C7 0°; C13-C14-B15-O16 -180°; C14-B15-O16-H26 0°; C14-B15-O17-H27 0°; hydrogen bond O17-H···N12 1.87 Å | 0.0
2: C1-O2-C3-C4 -1°; C4-C5-O6-C7 -152°; C13-C14-B15-O16 180°; C14-B15-O16-H26 0°; C14-B15-O17-H27 1°; hydrogen bond O17-H···N12 1.87 Å | 5.6

COc1cc(OC[C@@H]2CC[C@@H]3CCCCC[C@H]3C2)oc1C=O

1: C1-O2-C3-C4 2°; C4-C5-O6-C7 179°; C5-O6-C7-C8 178°; O6-C7-C8-C9 -62°; O19-C20-C21-O22 0°; C7 on C8 axial; C12 on C11 equatorial; C16 on C17 equatorial | 0.0
2: C1-O2-C3-C4 -1°; C4-C5-O6-C7 -175°; C5-O6-C7-C8 77°; O6-C7-C8-C9 -180°; O19-C20-C21-O22 0°; C7 on C8 axial; C12 on C11 equatorial; C16 on C17 equatorial | 1.2
3: C1-O2-C3-C4 0°; C4-C5-O6-C7 2°; C5-O6-C7-C8 179°; O6-C7-C8-C9 -61°; O19-C20-C21-O22 0°; C7 on C8 axial; C12 on C11 equatorial; C16 on C17 equatorial | 2.2
4: C1-O2-C3-C4 -1°; C4-C5-O6-C7 -2°; C5-O6-C7-C8 178°; O6-C7-C8-C9 -178°; O19-C20-C21-O22 0°; C7 on C8 axial; C12 on C11 equatorial; C16 on C17 equatorial | 2.8
5: C1-O2-C3-C4 0°; C4-C5-O6-C7 10°; C5-O6-C7-C8 122°; O6-C7-C8-C9 -64°; O19-C20-C21-O22 180°; C7 on C8 axial; C12 on C11 equatorial; C16 on C17 equatorial | 12.9

COc1cc(OC[C@@H]2CC[C@H]3CCCCC[C@@H]3C2)oc1C=O

1: C1-O2-C3-C4 -1°; C4-C5-O6-C7 -175°; C5-O6-C7-C8 76°; O6-C7-C8-C9 -180°; O19-C20-C21-O22 0°; C7 on C8 equatorial; C12 on C11 equatorial; C16 on C17 equatorial | 0.0
2: C1-O2-C3-C4 1°; C4-C5-O6-C7 -171°; C5-O6-C7-C8 74°; O6-C7-C8-C9 180°; O19-C20-C21-O22 0°; C7 on C8 equatorial; C12 on C11 equatorial; C16 on C17 equatorial | 0.5
3: C1-O2-C3-C4 0°; C4-C5-O6-C7 0°; C5-O6-C7-C8 178°; O6-C7-C8-C9 -63°; O19-C20-C21-O22 0°; C7 on C8 equatorial; C12 on C11 equatorial; C16 on C17 equatorial | 2.8
4: C1-O2-C3-C4 0°; C4-C5-O6-C7 -1°; C5-O6-C7-C8 177°; O6-C7-C8-C9 -63°; O19-C20-C21-O22 180°; C7 on C8 equatorial; C12 on C11 equatorial; C16 on C17 equatorial | 7.8
5: C1-O2-C3-C4 0°; C4-C5-O6-C7 176°; C5-O6-C7-C8 -177°; O6-C7-C8-C9 -175°; O19-C20-C21-O22 -180°; C7 on C8 equatorial; C12 on C11 equatorial; C16 on C17 equatorial | 9.8